**Computed conformers (gas phase, atoms numbered as in the SMILES, hydrogens last, ±0.004 eV)**

**N/C=C/C=C/C(=O)O**

{"conformer": "1", "shape": "H9-N1-C2-C3 -158°; C2-C3-C4-C5 -180°; C4-C5-C6-O7 0°; C5-C6-O8-H15 -180°", "relative_energy_ev": 0.000}
{"conformer": "2", "shape": "H9-N1-C2-C3 157°; C2-C3-C4-C5 180°; C4-C5-C6-O7 179°; C5-C6-O8-H15 180°", "relative_energy_ev": 0.019}
{"conformer": "3", "shape": "H9-N1-C2-C3 14°; C2-C3-C4-C5 -21°; C4-C5-C6-O7 1°; C5-C6-O8-H15 -180°", "relative_energy_ev": 0.150}
{"conformer": "4", "shape": "H9-N1-C2-C3 -17°; C2-C3-C4-C5 179°; C4-C5-C6-O7 -1°; C5-C6-O8-H15 -1°", "relative_energy_ev": 0.222}
{"conformer": "5", "shape": "H9-N1-C2-C3 17°; C2-C3-C4-C5 -179°; C4-C5-C6-O7 -164°; C5-C6-O8-H15 8°", "relative_energy_ev": 0.288}

**N/C=C/C=C\C(=O)O**

{"conformer": "1", "shape": "H9-N1-C2-C3 157°; C2-C3-C4-C5 179°; C4-C5-C6-O7 -1°; C5-C6-O8-H15 180°", "relative_energy_ev": 0.000}
{"conformer": "2", "shape": "H9-N1-C2-C3 158°; C2-C3-C4-C5 180°; C4-C5-C6-O7 179°; C5-C6-O8-H15 180°", "relative_energy_ev": 0.075}
{"conformer": "3", "shape": "H9-N1-C2-C3 -13°; C2-C3-C4-C5 -1°; C4-C5-C6-O7 0°; C5-C6-O8-H15 180°", "relative_energy_ev": 0.185}
{"conformer": "4", "shape": "H9-N1-C2-C3 15°; C2-C3-C4-C5 180°; C4-C5-C6-O7 0°; C5-C6-O8-H15 0°", "relative_energy_ev": 0.213}
{"conformer": "5", "shape": "H9-N1-C2-C3 -157°; C2-C3-C4-C5 177°; C4-C5-C6-O7 144°; C5-C6-O8-H15 -8°", "relative_energy_ev": 0.319}

**N/C=C\C=C\C(=O)O**

{"conformer": "1", "shape": "H9-N1-C2-C3 18°; C2-C3-C4-C5 -180°; C4-C5-C6-O7 0°; C5-C6-O8-H15 -180°", "relative_energy_ev": 0.000}
{"conformer": "2", "shape": "H9-N1-C2-C3 19°; C2-C3-C4-C5 -179°; C4-C5-C6-O7 -180°; C5-C6-O8-H15 180°", "relative_energy_ev": 0.027}
{"conformer": "3", "shape": "H9-N1-C2-C3 -158°; C2-C3-C4-C5 -23°; C4-C5-C6-O7 -3°; C5-C6-O8-H15 -180°", "relative_energy_ev": 0.066}
{"conformer": "4", "shape": "H9-N1-C2-C3 -160°; C2-C3-C4-C5 -179°; C4-C5-C6-O7 1°; C5-C6-O8-H15 0°", "relative_energy_ev": 0.219}

**CN(c1nc(C(N)=O)no1)c1noc2c1CC2**

{"conformer": "1", "shape": "C1-N2-C3-N4 177°; N4-C5-C6-N7 -180°; C5-C6-N7-H21 1°; C1-N2-C11-N12 0°", "relative_energy_ev": 0.000}
{"conformer": "2", "shape": "C1-N2-C3-N4 2°; N4-C5-C6-N7 -1°; C5-C6-N7-H21 0°; C1-N2-C11-N12 1°", "relative_energy_ev": 0.026}
{"conformer": "3", "shape": "C1-N2-C3-N4 1°; N4-C5-C6-N7 -179°; C5-C6-N7-H21 -179°; C1-N2-C11-N12 1°", "relative_energy_ev": 0.032}
{"conformer": "4", "shape": "C1-N2-C3-N4 -179°; N4-C5-C6-N7 -1°; C5-C6-N7-H21 179°; C1-N2-C11-N12 0°", "relative_energy_ev": 0.049}
{"conformer": "5", "shape": "C1-N2-C3-N4 -179°; N4-C5-C6-N7 1°; C5-C6-N7-H21 -179°; C1-N2-C11-N12 0°", "relative_energy_ev": 0.051}

**C=CO[C@H](/C=C\c1ccncc1)CN**

{"conformer": "1", "shape": "C1-C2-O3-C4 0°; C2-O3-C4-C5 -77°; O3-C4-C5-C6 135°; C5-C6-C7-C8 38°; O3-C4-C13-N14 -66°", "relative_energy_ev": 0.000}
{"conformer": "2", "shape": "C1-C2-O3-C4 171°; C2-O3-C4-C5 -73°; O3-C4-C5-C6 131°; C5-C6-C7-C8 41°; O3-C4-C13-N14 -59°", "relative_energy_ev": 0.069}
{"conformer": "3", "shape": "C1-C2-O3-C4 3°; C2-O3-C4-C5 -73°; O3-C4-C5-C6 157°; C5-C6-C7-C8 138°; O3-C4-C13-N14 -175°", "relative_energy_ev": 0.094}
{"conformer": "4", "shape": "C1-C2-O3-C4 0°; C2-O3-C4-C5 -158°; O3-C4-C5-C6 129°; C5-C6-C7-C8 -50°; O3-C4-C13-N14 -174°", "relative_energy_ev": 0.104}

**C=CC[C@H]1C[C@H]1/C=C/CN**

{"conformer": "1", "shape": "C1-C2-C3-C4 6°; C2-C3-C4-C5 -154°; C5-C6-C7-C8 -17°; C7-C8-C9-N10 -114°; C8-C9-N10-H24 -62°", "relative_energy_ev": 0.000}
{"conformer": "2", "shape": "C1-C2-C3-C4 -118°; C2-C3-C4-C5 -152°; C5-C6-C7-C8 -11°; C7-C8-C9-N10 -120°; C8-C9-N10-H24 -175°", "relative_energy_ev": 0.000}
{"conformer": "3", "shape": "C1-C2-C3-C4 -118°; C2-C3-C4-C5 -152°; C5-C6-C7-C8 -14°; C7-C8-C9-N10 118°; C8-C9-N10-H24 -52°", "relative_energy_ev": 0.010}
{"conformer": "4", "shape": "C1-C2-C3-C4 120°; C2-C3-C4-C5 81°; C5-C6-C7-C8 -20°; C7-C8-C9-N10 -121°; C8-C9-N10-H24 67°", "relative_energy_ev": 0.014}
{"conformer": "5", "shape": "C1-C2-C3-C4 6°; C2-C3-C4-C5 -153°; C5-C6-C7-C8 -16°; C7-C8-C9-N10 -5°; C8-C9-N10-H24 179°", "relative_energy_ev": 0.016}